## Reaction thermochemistry (calculated, gas phase, 298.15 K, ±3 kJ/mol)

reaction	ΔH (kJ/mol)	ΔG (kJ/mol)
CC(=O)NCCCCCC=O + NO = CC(=O)NCCCCCC=NO + O	-52	-47
CC(=O)NCCCCCC=O + C = CC=O + CCCCCNC(C)=O	18	1
CC(=O)NCCCCCC=O + CN = CN=CCCCCCNC(C)=O + O	-24	-18
CC(=O)NCCCCCC=O + OO = CC(=O)NCCCCCC(=O)O + O	-376	-368